A relaxed molecule: calculated positions (Å); atoms in no particular order

16
C4H7F3O2
O 1.499 -1.294 -0.859
H -0.560 0.888 -1.651
F -0.537 -2.791 0.028
H -1.459 1.221 0.558
H -0.284 1.227 1.869
H -0.311 2.557 0.701
F -1.435 -1.107 -0.968
C -0.687 -1.475 0.090
H 1.380 -0.742 -1.642
C -0.435 1.484 0.822
C 0.658 -0.755 0.120
H 1.085 -0.977 1.100
O 0.361 1.063 -1.441
C 0.563 0.767 -0.063
H 1.567 1.137 0.147
F -1.404 -1.204 1.189

Bonds of each atom but hydrogen, with their lengths:
O1: H9 0.965, C11 1.399
F3: C8 1.326
F7: C8 1.347
C8: F3 1.326, F7 1.347, C11 1.526, F16 1.340
C10: H4 1.090, H5 1.089, H6 1.087, C14 1.514
C11: O1 1.399, C8 1.526, H12 1.092, C14 1.536
O13: H2 0.961, C14 1.424
C14: C10 1.514, C11 1.536, O13 1.424, H15 1.090
F16: C8 1.340

C14 [C@H]: H15, O13, C11 anticlockwise seen from C10
C11 [C@H]: H12, O1, C8 anticlockwise seen from C14

SMILES: C[C@H](O)[C@H](O)C(F)(F)F

Atoms in the order of the SMILES: C10, C14, O13, C11, O1, C8, F16, F7, F3